Electron affinities of radicals (calculated, gas phase, 298.15 K, from a machine-learned potential, ±2 kJ/mol):

radical,anion,electron affinity (kJ/mol)
CC(C)(C)CNS(=O)(=O)[CH]O,CC(C)(C)CNS(=O)(=O)[CH-]O,157
[CH2]S(=O)(=O)CS(=O)(=O)NCC(C)(C)C,[CH2-]S(=O)(=O)CS(=O)(=O)NCC(C)(C)C,276
CC(C)(C)C[N]S(=O)(=O)CO,CC(C)(C)C[N-]S(=O)(=O)CO,315
CC(C)(C)CNS(=O)(=O)C[O],CC(C)(C)CNS(=O)(=O)C[O-],319
CC(C)(C)CNS(=O)(=O)[CH]S(C)(=O)=O,CC(C)(C)CNS(=O)(=O)[CH-]S(C)(=O)=O,335
CC(C)(C)C[N]S(=O)(=O)CS(C)(=O)=O,CC(C)(C)C[N-]S(=O)(=O)CS(C)(=O)=O,349
CC(C)(C)C[N]S(=O)(=O)C[N+](=O)[O-],CC(C)(C)C[N-]S(=O)(=O)C[N+](=O)[O-],355